## Conformers, computed (isolated molecules, atoms numbered as in the SMILES, hydrogens last, from a machine-learned potential, ±0.004 eV)

### C=C/C=C(\C(=O)O)c1ccc(C)cc1

{"conformer": "1", "shape": "C1-C2-C3-C4 180°; C3-C4-C5-O6 25°; C4-C5-O7-H19 179°; C3-C4-C8-C9 42°", "relative_energy_ev": 0.000}
{"conformer": "2", "shape": "C1-C2-C3-C4 179°; C3-C4-C5-O6 27°; C4-C5-O7-H19 179°; C3-C4-C8-C9 -137°", "relative_energy_ev": 0.001}
{"conformer": "3", "shape": "C1-C2-C3-C4 180°; C3-C4-C5-O6 163°; C4-C5-O7-H19 179°; C3-C4-C8-C9 138°", "relative_energy_ev": 0.037}
{"conformer": "4", "shape": "C1-C2-C3-C4 -179°; C3-C4-C5-O6 25°; C4-C5-O7-H19 -2°; C3-C4-C8-C9 45°", "relative_energy_ev": 0.092}
{"conformer": "5", "shape": "C1-C2-C3-C4 179°; C3-C4-C5-O6 114°; C4-C5-O7-H19 -1°; C3-C4-C8-C9 32°", "relative_energy_ev": 0.163}

### CC#C[C@@H](O)CC(=O)CCO

{"conformer": "1", "shape": "C3-C4-O5-H16 66°; C3-C4-C6-C7 -63°; C4-C6-C7-O8 -26°; C6-C7-C9-C10 176°; C7-C9-C10-O11 -62°; hydrogen bond O5-H···O8 2.05 Å; hydrogen bond O11-H···O8 2.22 Å", "relative_energy_ev": 0.000}
{"conformer": "2", "shape": "C3-C4-O5-H16 -48°; C3-C4-C6-C7 64°; C4-C6-C7-O8 51°; C6-C7-C9-C10 179°; C7-C9-C10-O11 62°; hydrogen bond O11-H···O8 2.17 Å", "relative_energy_ev": 0.065}
{"conformer": "3", "shape": "C3-C4-O5-H16 -41°; C3-C4-C6-C7 -178°; C4-C6-C7-O8 144°; C6-C7-C9-C10 -175°; C7-C9-C10-O11 62°; hydrogen bond O11-H···O8 2.17 Å", "relative_energy_ev": 0.080}
{"conformer": "4", "shape": "C3-C4-O5-H16 -47°; C3-C4-C6-C7 -47°; C4-C6-C7-O8 112°; C6-C7-C9-C10 178°; C7-C9-C10-O11 62°; hydrogen bond O11-H···O8 2.14 Å", "relative_energy_ev": 0.084}
{"conformer": "5", "shape": "C3-C4-O5-H16 66°; C3-C4-C6-C7 -63°; C4-C6-C7-O8 -26°; C6-C7-C9-C10 173°; C7-C9-C10-O11 -179°; hydrogen bond O5-H···O8 2.03 Å", "relative_energy_ev": 0.095}

### CS(=O)(=O)CC(=O)C[C@@H](O)c1ccncc1

{"conformer": "1", "shape": "C1-S2-C5-C6 56°; S2-C5-C6-O7 -103°; C5-C6-C8-C9 -153°; C6-C8-C9-O10 -65°; C8-C9-O10-H25 53°; hydrogen bond O10-H···O7 2.03 Å", "relative_energy_ev": 0.000}
{"conformer": "2", "shape": "C1-S2-C5-C6 -72°; S2-C5-C6-O7 86°; C5-C6-C8-C9 169°; C6-C8-C9-O10 63°; C8-C9-O10-H25 -64°; hydrogen bond O10-H···O7 2.12 Å", "relative_energy_ev": 0.018}
{"conformer": "3", "shape": "C1-S2-C5-C6 -68°; S2-C5-C6-O7 68°; C5-C6-C8-C9 65°; C6-C8-C9-O10 61°; C8-C9-O10-H25 -88°; hydrogen bond O10-H···O4 1.92 Å", "relative_energy_ev": 0.048}
{"conformer": "4", "shape": "C1-S2-C5-C6 63°; S2-C5-C6-O7 -103°; C5-C6-C8-C9 44°; C6-C8-C9-O10 -68°; C8-C9-O10-H25 -32°; hydrogen bond O10-H···O4 2.04 Å", "relative_energy_ev": 0.088}

### CNC[C@@H]1CC[C@@H](OCc2ccccc2CO)[C@@H](N)[C@H]1CO

{"conformer": "1", "shape": "C1-N2-C3-C4 -174°; N2-C3-C4-C5 66°; C6-C7-O8-C9 -170°; C7-O8-C9-C10 -99°; O8-C9-C10-C11 133°; C3 on C4 equatorial; O8 on C7 equatorial; N19 on C18 axial; C21 on C20 equatorial; hydrogen bond O17-H···O8 1.96 Å; hydrogen bond O22-H···N19 1.98 Å", "relative_energy_ev": 0.000}
{"conformer": "2", "shape": "C1-N2-C3-C4 -73°; N2-C3-C4-C5 -53°; C6-C7-O8-C9 34°; C7-O8-C9-C10 178°; O8-C9-C10-C11 119°; C3 on C4 equatorial; O8 on C7 equatorial; N19 on C18 axial; C21 on C20 equatorial; hydrogen bond N19-H···O17 2.08 Å; hydrogen bond O22-H···N19 1.99 Å", "relative_energy_ev": 0.148}
{"conformer": "3", "shape": "C1-N2-C3-C4 -70°; N2-C3-C4-C5 -50°; C6-C7-O8-C9 -104°; C7-O8-C9-C10 76°; O8-C9-C10-C11 49°; C3 on C4 equatorial; O8 on C7 equatorial; N19 on C18 axial; C21 on C20 equatorial", "relative_energy_ev": 0.290}
{"conformer": "4", "shape": "C1-N2-C3-C4 77°; N2-C3-C4-C5 -166°; C6-C7-O8-C9 -83°; C7-O8-C9-C10 -76°; O8-C9-C10-C11 -51°; hydrogen bond O22-H···N2 1.83 Å", "relative_energy_ev": 0.358}
{"conformer": "5", "shape": "C1-N2-C3-C4 99°; N2-C3-C4-C5 -56°; C6-C7-O8-C9 -155°; C7-O8-C9-C10 180°; O8-C9-C10-C11 -92°; C3 on C4 equatorial; O8 on C7 equatorial; N19 on C18 axial; C21 on C20 equatorial", "relative_energy_ev": 0.389}

### CNC[C@@H]1CC[C@@H](OCc2ccccc2CO)[C@H](N)[C@H]1CO

{"conformer": "1", "shape": "C1-N2-C3-C4 179°; N2-C3-C4-C5 -64°; C6-C7-O8-C9 75°; C7-O8-C9-C10 -71°; O8-C9-C10-C11 117°; C3 on C4 equatorial; O8 on C7 equatorial; N19 on C18 equatorial; C21 on C20 equatorial; hydrogen bond O17-H···O8 1.90 Å; hydrogen bond O22-H···N19 1.94 Å", "relative_energy_ev": 0.000}
{"conformer": "2", "shape": "C1-N2-C3-C4 174°; N2-C3-C4-C5 57°; C6-C7-O8-C9 -85°; C7-O8-C9-C10 -74°; O8-C9-C10-C11 118°; hydrogen bond N19-H···O17 2.10 Å; hydrogen bond O22-H···N19 1.95 Å", "relative_energy_ev": 0.109}
{"conformer": "3", "shape": "C1-N2-C3-C4 177°; N2-C3-C4-C5 -68°; C6-C7-O8-C9 -69°; C7-O8-C9-C10 -58°; O8-C9-C10-C11 111°; C3 on C4 equatorial; O8 on C7 equatorial; N19 on C18 equatorial; C21 on C20 equatorial; hydrogen bond N19-H···O22 2.10 Å", "relative_energy_ev": 0.146}
{"conformer": "4", "shape": "C1-N2-C3-C4 85°; N2-C3-C4-C5 -168°; C6-C7-O8-C9 -69°; C7-O8-C9-C10 -74°; O8-C9-C10-C11 -36°; hydrogen bond O22-H···N2 2.03 Å", "relative_energy_ev": 0.225}
{"conformer": "5", "shape": "C1-N2-C3-C4 -58°; N2-C3-C4-C5 -55°; C6-C7-O8-C9 -63°; C7-O8-C9-C10 -60°; O8-C9-C10-C11 114°; hydrogen bond O17-H···O8 1.89 Å", "relative_energy_ev": 0.252}

### C#CCCC(=O)/N=C/CC#N

{"conformer": "1", "shape": "C2-C3-C4-C5 -56°; C3-C4-C5-O6 144°; C4-C5-N7-C8 125°; N7-C8-C9-C10 132°", "relative_energy_ev": 0.000}
{"conformer": "2", "shape": "C2-C3-C4-C5 -180°; C3-C4-C5-O6 5°; C4-C5-N7-C8 130°; N7-C8-C9-C10 128°", "relative_energy_ev": 0.008}
{"conformer": "3", "shape": "C2-C3-C4-C5 180°; C3-C4-C5-O6 5°; C4-C5-N7-C8 133°; N7-C8-C9-C10 -136°", "relative_energy_ev": 0.028}
{"conformer": "4", "shape": "C2-C3-C4-C5 -70°; C3-C4-C5-O6 -22°; C4-C5-N7-C8 -133°; N7-C8-C9-C10 135°", "relative_energy_ev": 0.036}
{"conformer": "5", "shape": "C2-C3-C4-C5 180°; C3-C4-C5-O6 0°; C4-C5-N7-C8 -179°; N7-C8-C9-C10 -1°", "relative_energy_ev": 0.080}

19
C#CCCC(=O)/N=C/CC#N conformer 1, 0.000 eV
C 2.486 0.521 -0.434
C 1.581 1.215 -0.043
C 0.452 2.006 0.442
C -0.114 1.460 1.755
C -0.539 0.016 1.669
O -0.418 -0.775 2.571
N -1.184 -0.323 0.450
C -0.683 -1.289 -0.199
C -1.332 -1.774 -1.464
C -0.352 -1.928 -2.540
N 0.442 -2.051 -3.370
H 3.290 -0.072 -0.794
H 0.767 3.038 0.590
H -0.328 2.014 -0.320
H 0.611 1.535 2.561
H -0.995 2.041 2.034
H 0.218 -1.807 0.133
H -1.790 -2.748 -1.279
H -2.112 -1.078 -1.764

19
C#CCCC(=O)/N=C/CC#N conformer 2, 0.008 eV
C -1.868 3.088 3.010
C -1.860 2.044 2.408
C -1.824 0.792 1.657
C -0.805 0.851 0.526
C -0.762 -0.426 -0.265
O -1.508 -1.360 -0.101
N 0.220 -0.411 -1.295
C 1.000 -1.409 -1.339
C 2.023 -1.524 -2.434
C 3.359 -1.761 -1.888
N 4.403 -1.949 -1.429
H -1.885 4.003 3.548
H -1.583 -0.032 2.328
H -2.811 0.576 1.249
H 0.198 1.056 0.907
H -1.031 1.663 -0.166
H 0.953 -2.219 -0.608
H 2.018 -0.615 -3.031
H 1.763 -2.366 -3.079

19
C#CCCC(=O)/N=C/CC#N conformer 3, 0.028 eV
C -1.192 2.677 -3.805
C -0.424 2.167 -3.030
C 0.475 1.538 -2.066
C -0.293 0.975 -0.876
C 0.615 0.322 0.128
O 1.819 0.317 0.060
N -0.088 -0.249 1.227
C 0.249 -1.427 1.552
C -0.425 -2.111 2.708
C 0.542 -2.791 3.570
N 1.318 -3.329 4.235
H -1.859 3.131 -4.495
H 1.210 2.262 -1.715
H 1.038 0.742 -2.552
H -0.850 1.758 -0.360
H -1.037 0.243 -1.197
H 1.017 -1.983 1.010
H -0.992 -1.380 3.279
H -1.121 -2.861 2.326

19
C#CCCC(=O)/N=C/CC#N conformer 4, 0.036 eV
C 2.479 -2.525 0.523
C 1.338 -2.681 0.168
C -0.043 -2.834 -0.286
C -0.595 -1.536 -0.863
C -0.802 -0.484 0.196
O -0.928 -0.719 1.371
N -0.933 0.827 -0.340
C -0.247 1.731 0.225
C -0.325 3.150 -0.265
C -0.456 4.096 0.844
N -0.551 4.829 1.732
H 3.482 -2.405 0.851
H -0.663 -3.150 0.553
H -0.087 -3.615 -1.044
H 0.056 -1.137 -1.641
H -1.569 -1.706 -1.328
H 0.421 1.517 1.062
H 0.589 3.393 -0.810
H -1.167 3.250 -0.947